Reaction enthalpies from bond strengths (computed, isolated molecules, 298.15 K, bond dissociation enthalpies in kJ/mol, ±2 kJ/mol)

CC(=O)CN[N+](=O)[O-] + water, O → acetic acid, CC(=O)O + CN[N+](=O)[O-]; broken C-C in CC(=O)CN[N+](=O)[O-] 325.0, O-H in water, O 496.4; formed C-O in acetic acid, CC(=O)O 457.5, C-H in CN[N+](=O)[O-] 396.4; ΔH 821.4 - 853.9 = -32.5 kJ/mol